**Reaction thermochemistry, calculated (isolated molecules, 298.15 K, ±0.7 kcal/mol)**

{"reaction": "N#CCC#CCc1ccccc1 + ClCl → N#CC(Cl)C#CCc1ccccc1 + Cl", "heat_of_reaction_kcal_per_mol": -20.9, "gibbs_energy_of_reaction_kcal_per_mol": -20.1}
{"reaction": "N#CCC#CCc1ccccc1 + [H][H] → N#CCC=CCc1ccccc1", "heat_of_reaction_kcal_per_mol": -44.0, "gibbs_energy_of_reaction_kcal_per_mol": -34.5}
{"reaction": "N#CCC#CCc1ccccc1 + C → CC#CCC#N + Cc1ccccc1", "heat_of_reaction_kcal_per_mol": 0.8, "gibbs_energy_of_reaction_kcal_per_mol": -2.6}
{"reaction": "N#CCC#CCc1ccccc1 + O[N+](=O)[O-] → N#CCC#CCc1cccc([N+](=O)[O-])c1 + O", "heat_of_reaction_kcal_per_mol": -30.2, "gibbs_energy_of_reaction_kcal_per_mol": -28.5}
{"reaction": "N#CCC#CCc1ccccc1 + C → C#N + CCC#CCc1ccccc1", "heat_of_reaction_kcal_per_mol": 5.7, "gibbs_energy_of_reaction_kcal_per_mol": 5.2}
{"reaction": "N#CCC#CCc1ccccc1 + ClCl → N#CCC#CC(Cl)c1ccccc1 + Cl", "heat_of_reaction_kcal_per_mol": -26.3, "gibbs_energy_of_reaction_kcal_per_mol": -25.6}
{"reaction": "N#CCC#CCc1ccccc1 + ClCl → N#CCC#CCc1ccc(Cl)cc1 + Cl", "heat_of_reaction_kcal_per_mol": -29.2, "gibbs_energy_of_reaction_kcal_per_mol": -28.4}
{"reaction": "N#CCC#CCc1ccccc1 + O → NC(=O)CC#CCc1ccccc1", "heat_of_reaction_kcal_per_mol": -22.7, "gibbs_energy_of_reaction_kcal_per_mol": -11.1}